**Calculated enthalpies of isomers (gas phase, 298.15 K)**

**C11H9NO (±2 kJ/mol)**

isomer	ΔH relative to the lowest isomer listed (kJ/mol)
c1ccc(Oc2ccccn2)cc1 (2-phenoxypyridine)	0
c1ccc(Oc2cccnc2)cc1 (3-phenoxypyridine)	27
CC(=O)/C=C/c1cccc(C#N)c1	28
N#CC/C=C/c1cccc(C=O)c1	52
N#Cc1cccc(/C=C/CC=O)c1	63
C#Cc1cccc(/C=C/C(N)=O)c1	110

**C6H8F3N4O3P (±1.1 kJ/mol)**

isomer	ΔH relative to the lowest isomer listed (kJ/mol)
CO[C@](O)(C=O)[P@](CC(F)(F)F)n1ncnn1	0
CO[C@](O)(C=O)[P@@](CC(F)(F)F)n1ncnn1	7

**C3H4FNO3 (±0.8 kJ/mol)**

isomer	ΔH relative to the lowest isomer listed (kJ/mol)
O=[N+]([O-])[C@H](O)/C=C/F	0
O=[N+]([O-])[C@H](O)/C=C\F	3

**C17H23N3O2S (±1.4 kJ/mol)**

isomer	ΔH relative to the lowest isomer listed (kJ/mol)
O=C(N[C@H]1CCc2ccccc2C1)N[C@]12CCOC[C@H]1SCN2	0
O=C(N[C@H]1CCc2ccccc2C1)N[C@]12CCOC[C@@H]1SCN2	17
O=C(N[C@H]1CCc2ccccc2C1)N[C@@]12CCOC[C@@H]1SCN2	18
O=C(N[C@H]1CCc2ccccc2C1)N[C@@]12CCOC[C@H]1SCN2	24

**C7H12N4S (±0.9 kJ/mol)**

isomer	ΔH relative to the lowest isomer listed (kJ/mol)
NCC/C(=C\NN)c1cnsc1	0
NCC/C(=C/NN)c1cnsc1	8

**C8H12O (±0.8 kJ/mol)**

isomer	ΔH relative to the lowest isomer listed (kJ/mol)
C=CCO/C=C/C(=C)C	0
C=CCO/C=C\C(=C)C	8

**C5H9NO2 (±1.5 kJ/mol)**

isomer	ΔH relative to the lowest isomer listed (kJ/mol)
NCC/C=C/C(=O)O	0
N/C=C\C(=O)CCO	18
NCC/C(O)=C/C=O	32
N[C@H]1CO[C@@H](C=O)C1	71
C=C[C@H](O)N/C=C\O	137
COC(=N)C[C@H]1CO1	153

**C14H15NO (±1.1 kJ/mol)**

isomer	ΔH relative to the lowest isomer listed (kJ/mol)
C#C/C=C\N[C@H](C=C)c1ccc(OC)cc1	0
C#C/C=C/N[C@H](C=C)c1ccc(OC)cc1	6